Bond dissociation enthalpies (calculated, gas phase, 298.15 K, ±0.02 eV):

**Fc1ccc(-c2ccccc2)o1**

bond: radicals formed, bond dissociation enthalpy (eV)
C-F: fluorine atom ([F]) + [c]1ccc(-c2ccccc2)o1, 5.665
C-C: Fc1cc[c]o1 + phenyl radical ([c]1ccccc1), 5.581
C-H: Fc1[c]cc(-c2ccccc2)o1 + hydrogen atom ([H]), 5.289
C-H: Fc1c[c]c(-c2ccccc2)o1 + hydrogen atom ([H]), 5.192
C-H: Fc1ccc(-c2[c]cccc2)o1 + hydrogen atom ([H]), 4.890
C-H: Fc1ccc(-c2c[c]ccc2)o1 + hydrogen atom ([H]), 4.891
C-H: Fc1ccc(-c2cc[c]cc2)o1 + hydrogen atom ([H]), 4.907

**CS(=O)(=O)CC(N=O)S(C)(=O)=O**

C-S: methyl radical ([CH3]) + CS(=O)(=O)C(C[S](=O)=O)N=O, 3.205
C-S: C[S](=O)=O + [CH2]C(N=O)S(C)(=O)=O, 3.022
C-C: [CH2]S(C)(=O)=O + CS(=O)(=O)[CH]N=O, 2.773
C-N: CS(=O)(=O)[CH]CS(C)(=O)=O + [N]=O, 1.450
C-S: CS(=O)(=O)C[CH]N=O + C[S](=O)=O, 1.657
C-S: CS(=O)(=O)CC(N=O)[S](=O)=O + methyl radical ([CH3]), 3.195
C-H: [CH2]S(=O)(=O)CC(N=O)S(C)(=O)=O + hydrogen atom ([H]), 4.536
C-H: CS(=O)(=O)[CH]C(N=O)S(C)(=O)=O + hydrogen atom ([H]), 4.327
C-H: CS(=O)(=O)C[C](N=O)S(C)(=O)=O + hydrogen atom ([H]), 3.038
C-H: [CH2]S(=O)(=O)C(CS(C)(=O)=O)N=O + hydrogen atom ([H]), 4.558